# Bond strengths of C=CC(C)CCl, computed (gas phase, 298.15 K, from a machine-learned potential, ±0.018 eV)

bond: radicals formed, bond dissociation enthalpy (eV)
C-C: C=C[CH]C + [CH2]Cl, 3.163
C-C: C=C[CH]CCl + [CH3], 3.280
C-H: C=C[C](C)CCl + [H], 3.606
C-Cl: [CH2]C(C)C=C + [Cl], 3.700
C-C: [CH]=C + C[CH]CCl, 4.235
C-H: C=CC(C)[CH]Cl + [H], 4.258
C-H: [CH2]C(C=C)CCl + [H], 4.444
C-H: C=[C]C(C)CCl + [H], 4.689
C-H: [CH]=CC(C)CCl + [H], 4.822